Conformers, calculated (gas phase, atoms numbered as in the SMILES, hydrogens last, ±0.1 kcal/mol):

CCOC(=O)O:

conformer	shape	energy above the lowest (kcal/mol)
1	C1-C2-O3-C4 -180°; C2-O3-C4-O5 0°; O3-C4-O6-H12 180°	0.00
2	C1-C2-O3-C4 82°; C2-O3-C4-O5 2°; O3-C4-O6-H12 -180°	0.03
3	C1-C2-O3-C4 82°; C2-O3-C4-O5 2°; O3-C4-O6-H12 0°	1.29
4	C1-C2-O3-C4 180°; C2-O3-C4-O5 0°; O3-C4-O6-H12 0°	1.39
5	C1-C2-O3-C4 180°; C2-O3-C4-O5 179°; O3-C4-O6-H12 180°	3.33

Cc1ccc(COC(=O)O)cc1:

conformer	shape	energy above the lowest (kcal/mol)
1	C4-C5-C6-O7 -82°; C5-C6-O7-C8 -84°; C6-O7-C8-O9 -3°; O7-C8-O10-H20 180°	0.00
2	C4-C5-C6-O7 90°; C5-C6-O7-C8 -180°; C6-O7-C8-O9 0°; O7-C8-O10-H20 -180°	0.77
3	C4-C5-C6-O7 139°; C5-C6-O7-C8 180°; C6-O7-C8-O9 2°; O7-C8-O10-H20 -179°	0.96
4	C4-C5-C6-O7 -90°; C5-C6-O7-C8 87°; C6-O7-C8-O9 4°; O7-C8-O10-H20 2°	1.13

Nc1ccc(COC(=O)O)cc1:

conformer	shape	energy above the lowest (kcal/mol)
1	H13-N1-C2-C3 26°; C4-C5-C6-O7 100°; C5-C6-O7-C8 -83°; C6-O7-C8-O9 -4°; O7-C8-O10-H19 180°	0.00
2	H13-N1-C2-C3 157°; C4-C5-C6-O7 -94°; C5-C6-O7-C8 179°; C6-O7-C8-O9 -1°; O7-C8-O10-H19 180°	0.77
3	H13-N1-C2-C3 -157°; C4-C5-C6-O7 -90°; C5-C6-O7-C8 -177°; C6-O7-C8-O9 0°; O7-C8-O10-H19 -180°	0.84
4	H13-N1-C2-C3 -157°; C4-C5-C6-O7 -89°; C5-C6-O7-C8 87°; C6-O7-C8-O9 5°; O7-C8-O10-H19 2°	1.09
5	H13-N1-C2-C3 -156°; C4-C5-C6-O7 92°; C5-C6-O7-C8 134°; C6-O7-C8-O9 -1°; O7-C8-O10-H19 180°	1.40

O=C(O)OCC(F)(F)F:

conformer	shape	energy above the lowest (kcal/mol)
1	O1-C2-O3-H10 0°; O1-C2-O4-C5 3°; C2-O4-C5-C6 103°; O4-C5-C6-F7 -60°	0.00
2	O1-C2-O3-H10 0°; O1-C2-O4-C5 0°; C2-O4-C5-C6 179°; O4-C5-C6-F7 -180°	0.07
3	O1-C2-O3-H10 -179°; O1-C2-O4-C5 4°; C2-O4-C5-C6 107°; O4-C5-C6-F7 -61°	1.28
4	O1-C2-O3-H10 -180°; O1-C2-O4-C5 0°; C2-O4-C5-C6 -180°; O4-C5-C6-F7 -180°	1.29
5	O1-C2-O3-H10 0°; O1-C2-O4-C5 -179°; C2-O4-C5-C6 179°; O4-C5-C6-F7 -180°	3.80

O=C(O)OCCCl:

conformer	shape	energy above the lowest (kcal/mol)
1	O1-C2-O3-H8 0°; O1-C2-O4-C5 1°; C2-O4-C5-C6 -80°; O4-C5-C6-Cl7 -175°	0.00
2	O1-C2-O3-H8 0°; O1-C2-O4-C5 0°; C2-O4-C5-C6 78°; O4-C5-C6-Cl7 63°	0.22
3	O1-C2-O3-H8 0°; O1-C2-O4-C5 0°; C2-O4-C5-C6 180°; O4-C5-C6-Cl7 -179°	0.43
4	O1-C2-O3-H8 1°; O1-C2-O4-C5 0°; C2-O4-C5-C6 -175°; O4-C5-C6-Cl7 69°	0.60
5	O1-C2-O3-H8 1°; O1-C2-O4-C5 -6°; C2-O4-C5-C6 -115°; O4-C5-C6-Cl7 67°	0.93

O=C(O)OCCc1ccccc1:

conformer	shape	energy above the lowest (kcal/mol)
1	O1-C2-O3-H13 0°; O1-C2-O4-C5 -2°; C2-O4-C5-C6 -82°; O4-C5-C6-C7 -179°; C5-C6-C7-C8 -85°	0.00
2	O1-C2-O3-H13 0°; O1-C2-O4-C5 0°; C2-O4-C5-C6 179°; O4-C5-C6-C7 -180°; C5-C6-C7-C8 89°	0.53
3	O1-C2-O3-H13 0°; O1-C2-O4-C5 0°; C2-O4-C5-C6 174°; O4-C5-C6-C7 -68°; C5-C6-C7-C8 83°	0.64
4	O1-C2-O3-H13 0°; O1-C2-O4-C5 7°; C2-O4-C5-C6 105°; O4-C5-C6-C7 -63°; C5-C6-C7-C8 90°	0.65
5	O1-C2-O3-H13 0°; O1-C2-O4-C5 1°; C2-O4-C5-C6 79°; O4-C5-C6-C7 58°; C5-C6-C7-C8 84°	0.68